# Reaction enthalpies from bond strengths, computed (isolated molecules, 298.15 K, bond dissociation enthalpies in kJ/mol, ±2 kJ/mol)

O=S(=O)(CBr)NCS + Cl (hydrogen chloride) → SCCl + NS(=O)(=O)CBr; broken C-N in O=S(=O)(CBr)NCS 353.5, Cl-H in Cl (hydrogen chloride) 431.1; formed C-Cl in SCCl 318.0, N-H in NS(=O)(=O)CBr 450.0; ΔH 784.6 - 768.0 = 16.6 kJ/mol